Calculated bond dissociation enthalpies (gas phase, 298.15 K, some bonds left out, ±2 kJ/mol):

C=CC1CC(Br)CO1

bond  radicals formed                          bond dissociation enthalpy (kJ/mol)
C-C   [CH]=C (vinyl radical) + BrC1C[CH]OC1    404.7
C-Br  C=CC1C[CH]CO1 + [Br] (bromine atom)      288.7
C-H   [CH]=CC1CC(Br)CO1 + [H] (hydrogen atom)  467.1
C-H   C=[C]C1CC(Br)CO1 + [H] (hydrogen atom)   457.3
C-H   C=C[C]1CC(Br)CO1 + [H] (hydrogen atom)   331.4
C-H   C=CC1[CH]C(Br)CO1 + [H] (hydrogen atom)  403.9
C-H   C=CC1C[C](Br)CO1 + [H] (hydrogen atom)   407.8
C-H   C=CC1CC(Br)[CH]O1 + [H] (hydrogen atom)  369.6

C=C(O)CC(F)(F)F

bond  radicals formed                           bond dissociation enthalpy (kJ/mol)
C-O   C=[C]CC(F)(F)F + [OH] (hydroxyl radical)  457.8
C-C   C=[C]O + [CH2]C(F)(F)F                    429.5
C-C   [CH2]C(=C)O + F[C](F)F                    363.3
C-F   C=C(O)C[C](F)F + [F] (fluorine atom)      530.8
C-H   [CH]=C(O)CC(F)(F)F + [H] (hydrogen atom)  476.2
O-H   C=C([O])CC(F)(F)F + [H] (hydrogen atom)   357.7
C-H   C=C(O)[CH]C(F)(F)F + [H] (hydrogen atom)  379.5

FN=CC=CC1CCC1

bond  radicals formed                         bond dissociation enthalpy (kJ/mol)
F-N   [F] (fluorine atom) + [N]=CC=CC1CCC1    288.0
C-C   [CH]=CC=NF + [CH]1CCC1                  437.5
C-H   FN=C[C]=CC1CCC1 + [H] (hydrogen atom)   471.5
C-H   FN=CC=[C]C1CCC1 + [H] (hydrogen atom)   456.6
C-H   FN=CC=C[C]1CCC1 + [H] (hydrogen atom)   342.1
C-H   FN=CC=CC1[CH]CC1 + [H] (hydrogen atom)  421.5
C-H   FN=CC=CC1C[CH]C1 + [H] (hydrogen atom)  420.2

CC=CC1CC(CN)C1

bond  radicals formed                            bond dissociation enthalpy (kJ/mol)
C-C   [CH3] (methyl radical) + [CH]=CC1CC(CN)C1  426.6
C-C   [CH]=CC + NCC1C[CH]C1                      427.2
C-C   CC=CC1C[CH]C1 + [CH2]N                     349.6
C-N   [CH2]C1CC(C=CC)C1 + [NH2] (amino radical)  354.2
C-H   [CH2]C=CC1CC(CN)C1 + [H] (hydrogen atom)   363.1
C-H   C[C]=CC1CC(CN)C1 + [H] (hydrogen atom)     452.9
C-H   CC=[C]C1CC(CN)C1 + [H] (hydrogen atom)     454.6
C-H   CC=C[C]1CC(CN)C1 + [H] (hydrogen atom)     354.3
C-H   CC=CC1[CH]C(CN)C1 + [H] (hydrogen atom)    423.0
C-H   CC=CC1C[C](CN)C1 + [H] (hydrogen atom)     415.4
C-H   CC=CC1CC([CH]N)C1 + [H] (hydrogen atom)    383.0
N-H   CC=CC1CC(C[NH])C1 + [H] (hydrogen atom)    419.6